## Reaction enthalpies from bond strengths (computed, isolated molecules, 298.15 K, bond dissociation enthalpies in kcal/mol, from a machine-learned potential, ±0.5 kcal/mol)

COC=CC(C)C + ammonia (N) -> CC(C)C=CN + methanol (CO): ΔH 1.5 kcal/mol
  broken: C-O in COC=CC(C)C 100.1, N-H in ammonia (N) 107.2
  formed: C-N in CC(C)C=CN 101.1, O-H in methanol (CO) 104.7